Computed conformers of CON(CN)[C@]12CC[C@H](O[C@@]3(N(C)C)NCC[C@@H]3NN)[C@H]1CC2 (isolated molecules, atoms numbered as in the SMILES, hydrogens last, ±0.1 kcal/mol)

| conformer | shape | relative energy (kcal/mol) |
| --- | --- | --- |
| 1 | C1-O2-N3-C4 104°; O2-N3-C4-N5 62°; N3-C4-N5-H29 65°; O2-N3-C6-C7 73°; C8-C9-O10-C11 146° | 0.00 |
| 2 | C1-O2-N3-C4 113°; O2-N3-C4-N5 -164°; N3-C4-N5-H29 69°; O2-N3-C6-C7 176°; C8-C9-O10-C11 178° | 2.03 |
| 3 | C1-O2-N3-C4 116°; O2-N3-C4-N5 -151°; N3-C4-N5-H29 64°; O2-N3-C6-C7 169°; C8-C9-O10-C11 114° | 3.93 |
| 4 | C1-O2-N3-C4 -102°; O2-N3-C4-N5 -61°; N3-C4-N5-H29 -66°; O2-N3-C6-C7 172°; C8-C9-O10-C11 99°; hydrogen bond N5-H···O10 2.09 Å | 5.05 |
| 5 | C1-O2-N3-C4 -123°; O2-N3-C4-N5 66°; N3-C4-N5-H29 166°; O2-N3-C6-C7 46°; C8-C9-O10-C11 144° | 5.25 |